Proton affinities (calculated, isolated molecules, 298.15 K, from a machine-learned potential, ±0.5 kcal/mol)

**C#CCNC(=O)C(N)C(C)C**

ion formed                atom  proton affinity (kcal/mol)
C#CCNC(=O)C([NH3+])C(C)C  N     224.1
C#CCNC(=[OH+])C(N)C(C)C   O     221.1

**C#CCNC(=O)C(N)C=C**

ion formed              atom  proton affinity (kcal/mol)
C#CCNC(=O)C([NH3+])C=C  N     222.4
C#CCNC(=[OH+])C(N)C=C   O     220.7

**C#CCNC(=O)C(N)C=O**

ion formed              atom  proton affinity (kcal/mol)
C#CCNC(=O)C([NH3+])C=O  N     215.2
C#CCNC(=[OH+])C(N)C=O   O     212.2

**C#CCNC(=O)C(N)CC**

ion formed             atom  proton affinity (kcal/mol)
C#CCNC(=O)C([NH3+])CC  N     223.2
C#CCNC(=[OH+])C(N)CC   O     221.3

**C#CCNC(=O)C(N)CN**

ion formed             atom  proton affinity (kcal/mol)
C#CCNC(=O)C(N)C[NH3+]  N     229.4
C#CCNC(=[OH+])C(N)CN   O     228.4
C#CCNC(=O)C([NH3+])CN  N     226.5

**C#CCNC(=O)C(N)CO**

ion formed             atom  proton affinity (kcal/mol)
C#CCNC(=O)C([NH3+])CO  N     221.4
C#CCNC(=[OH+])C(N)CO   O     220.7

**C#CCNC(=O)C(N)Cc1ccccc1**

ion formed                    atom  proton affinity (kcal/mol)
C#CCNC(=O)C([NH3+])Cc1ccccc1  N     225.5
C#CCNC(=[OH+])C(N)Cc1ccccc1   O     221.8

**C#CCNC(=O)C(N)F**

ion formed            atom  proton affinity (kcal/mol)
C#CCNC(=[OH+])C(N)F   O     211.2
C#CCNC(=O)C([NH3+])F  N     207.8